A relaxed molecule: computed positions (Å); atoms in the order of the SMILES, hydrogens last

N#Cc1ccc([C@@H](CCN)N=O)cc1

Bonds of each atom but hydrogen, with their lengths:
N1: C2 1.158
C2: N1 1.158, C3 1.435
C3: C2 1.435, C4 1.396, C14 1.395
C4: C3 1.396, C5 1.386, H15 1.079
C5: C4 1.386, C6 1.394, H16 1.081
C6: C5 1.394, C7 1.501, C13 1.398
C7: C6 1.501, C8 1.532, N11 1.498, H17 1.088
C8: C7 1.532, C9 1.520, H18 1.092, H19 1.093
C9: C8 1.520, N10 1.462, H20 1.091, H21 1.095
N10: C9 1.462, H22 1.013, H23 1.011
N11: C7 1.498, O12 1.204
O12: N11 1.204
C13: C6 1.398, C14 1.386, H24 1.081
C14: C3 1.395, C13 1.386, H25 1.081

Double bond: N11=O12
Triple bond: N1#C2
Aromatic bonds: C3:C4, C3:C14, C4:C5, C5:C6, C6:C13, C13:C14

Angles: N1–C2–C3 180°, C2–C3–C4 120°, C2–C3–C14 120°, C4–C3–C14 120°, C3–C4–C5 120°, C4–C5–C6 121°, C5–C6–C7 120°, C5–C6–C13 119°, C7–C6–C13 121°, C6–C7–C8 113°, C6–C7–N11 109°, C8–C7–N11 105°, C7–C8–C9 113°, C8–C9–N10 110°, C7–N11–O12 113°, C6–C13–C14 120°, C3–C14–C13 120°

atom x y z
N1 1.451 3.729 -3.795
C2 1.109 2.852 -3.120
C3 0.689 1.766 -2.282
C4 1.643 0.954 -1.666
C5 1.231 -0.093 -0.856
C6 -0.125 -0.337 -0.644
C7 -0.548 -1.453 0.266
C8 -1.160 -0.949 1.577
C9 -0.210 -0.055 2.358
N10 1.041 -0.759 2.635
N11 -1.633 -2.239 -0.404
O12 -1.524 -3.426 -0.232
C13 -1.073 0.481 -1.265
C14 -0.671 1.525 -2.083
H15 2.693 1.145 -1.828
H16 1.963 -0.721 -0.367
H17 0.284 -2.122 0.476
H18 -1.436 -1.818 2.178
H19 -2.079 -0.399 1.359
H20 0.029 0.826 1.761
H21 -0.726 0.294 3.258
H22 0.879 -1.515 3.289
H23 1.705 -0.136 3.074
H24 -2.127 0.291 -1.118
H25 -1.402 2.156 -2.568